Proton affinities (calculated, isolated molecules, 298.15 K, ±0.5 kcal/mol)

CC(C)(C)C=CCCO

ion formed: atom; proton affinity (kcal/mol)
- CC(C)(C)C=CCC[OH2+]: O; 195.4

Nc1ccc2nc(-c3ccccc3)[nH]c2c1

- Nc1ccc2[nH+]c(-c3ccccc3)[nH]c2c1: N; 237.6
- [NH3+]c1ccc2nc(-c3ccccc3)[nH]c2c1: N; 215.4

COc1cccc(S(C)(=O)=O)c1

- COc1cccc(S(C)(=O)=[OH+])c1: O; 199.5
- C[OH+]c1cccc(S(C)(=O)=O)c1: O; 180.6

CSCC(=O)NCCC(C)=O

- CSCC(=[OH+])NCCC(C)=O: O; 221.1

CC1CCC(N)(CN)C1

- CC1CCC([NH3+])(CN)C1: N; 233.1
- CC1CCC(N)(C[NH3+])C1: N; 230.4

FC(F)C1CCCOC1

- FC(F)C1CCC[OH+]C1: O; 192.6

O=C(O)COC(=O)NCS

- O=C(O)COC(=[OH+])NCS: O; 206.8
- O=C(O)COC(=O)NC[SH2+]: S; 196.8
- O=C(O)C[OH+]C(=O)NCS: O; 183.7

ClCNc1ccc[nH]1

- ClC[NH2+]c1ccc[nH]1: N; 203.3

C=CCSC=CC1CC1

- C=CC[SH+]C=CC1CC1: S; 205.9

CCC(N)=S

- CCC(N)=[SH+]: S; 212.8

CCc1cccc(OCC(F)(F)F)c1

- CCc1cccc([OH+]CC(F)(F)F)c1: O; 180.7